Isomers, calculated (gas phase, 298.15 K, ±0.9 kJ/mol)

**C9H12**

isomer: enthalpy above the lowest of these (kJ/mol)
- C#C/C(=C\CC)C1CC1: 0.0
- C#C/C(=C/CC)C1CC1: 6.7

**C11H20ClO2PS**

- CP(C)[C@H]1CSC[C@@H](Cl)C[C@H]2OCOC[C@@H]21: 0.0
- CP(C)[C@H]1CSC[C@@H](Cl)C[C@@H]2OCOC[C@H]12: 3.1
- CP(C)[C@H]1CSC[C@H](Cl)C[C@@H]2OCOC[C@H]12: 5.1
- CP(C)[C@H]1CSC[C@H](Cl)C[C@H]2OCOC[C@H]21: 10.8